# Reaction energies (computed, gas phase, 298.15 K, ±0.9 kcal/mol)

reaction,ΔH (kcal/mol),ΔG (kcal/mol)
CC(=O)OCC=Cc1cccc(C(C)C)c1 + Br ⇌ CC(=O)OCCC(Br)c1cccc(C(C)C)c1,-15.6,-4.1
CC(=O)OCC=Cc1cccc(C(C)C)c1 + C ⇌ CC(=O)OCC=Cc1cccc(C)c1 + CCC,3.8,1.0